Conformers, calculated (gas phase, atoms numbered as in the SMILES, hydrogens last, machine-learned potential, ±0.004 eV)

**C=CN(C)C(=O)c1cccc2cc(/C=N\O)cc(CN)c12**

conformer: shape | relative energy (eV)
- 1: C1-C2-N3-C4 1°; C2-N3-C5-O6 -175°; N3-C5-C7-C8 86°; C12-C13-C14-N15 0°; C14-N15-O16-H33 180°; hydrogen bond N20-H···O6 2.13 Å | 0.000
- 2: C1-C2-N3-C4 1°; C2-N3-C5-O6 -174°; N3-C5-C7-C8 84°; C12-C13-C14-N15 178°; C14-N15-O16-H33 -179°; hydrogen bond N20-H···O6 2.13 Å | 0.013
- 3: C1-C2-N3-C4 4°; C2-N3-C5-O6 -3°; N3-C5-C7-C8 -62°; C12-C13-C14-N15 178°; C14-N15-O16-H33 180° | 0.038
- 4: C1-C2-N3-C4 -2°; C2-N3-C5-O6 171°; N3-C5-C7-C8 -79°; C12-C13-C14-N15 175°; C14-N15-O16-H33 180°; hydrogen bond N20-H···O6 2.17 Å | 0.070
- 5: C1-C2-N3-C4 0°; C2-N3-C5-O6 -174°; N3-C5-C7-C8 86°; C12-C13-C14-N15 179°; C14-N15-O16-H33 -179° | 0.078

**C=CN(C)[C@@H](Sc1nnc(O)o1)P(C)C**

- 1: C1-C2-N3-C4 -4°; C2-N3-C5-S6 93°; N3-C5-S6-C7 -46°; C5-S6-C7-N8 113°; N9-C10-O11-H23 -1° | 0.000
- 2: C1-C2-N3-C4 -146°; C2-N3-C5-S6 -64°; N3-C5-S6-C7 -109°; C5-S6-C7-N8 2°; N9-C10-O11-H23 0° | 0.056
- 3: C1-C2-N3-C4 -9°; C2-N3-C5-S6 81°; N3-C5-S6-C7 -118°; C5-S6-C7-N8 -120°; N9-C10-O11-H23 -1° | 0.084
- 4: C1-C2-N3-C4 -8°; C2-N3-C5-S6 104°; N3-C5-S6-C7 -47°; C5-S6-C7-N8 116°; N9-C10-O11-H23 -1° | 0.112
- 5: C1-C2-N3-C4 -10°; C2-N3-C5-S6 115°; N3-C5-S6-C7 -66°; C5-S6-C7-N8 -24°; N9-C10-O11-H23 0° | 0.140

**C=CN(C)/C=C(/c1cnc(C(C)(C)CC(F)(F)F)cn1)S(N)(=O)=O**

- 1: C1-C2-N3-C4 -11°; C2-N3-C5-C6 -166°; C5-C6-C7-C8 148°; N9-C10-C11-C12 -65°; C10-C11-C14-C15 69° | 0.000
- 2: C1-C2-N3-C4 11°; C2-N3-C5-C6 166°; C5-C6-C7-C8 -148°; N9-C10-C11-C12 -59°; C10-C11-C14-C15 -180° | 0.070
- 3: C1-C2-N3-C4 11°; C2-N3-C5-C6 166°; C5-C6-C7-C8 -150°; N9-C10-C11-C12 178°; C10-C11-C14-C15 180° | 0.071
- 4: C1-C2-N3-C4 161°; C2-N3-C5-C6 160°; C5-C6-C7-C8 45°; N9-C10-C11-C12 -179°; C10-C11-C14-C15 177° | 0.141
- 5: C1-C2-N3-C4 11°; C2-N3-C5-C6 165°; C5-C6-C7-C8 -156°; N9-C10-C11-C12 -125°; C10-C11-C14-C15 -177° | 0.202

**C=CN(C)/C=C(\c1cnc(C(C)(C)CC(F)(F)F)cn1)S(N)(=O)=O**

- 1: C1-C2-N3-C4 8°; C2-N3-C5-C6 167°; C5-C6-C7-C8 131°; N9-C10-C11-C12 -178°; C10-C11-C14-C15 -70° | 0.000
- 2: C1-C2-N3-C4 12°; C2-N3-C5-C6 20°; C5-C6-C7-C8 45°; N9-C10-C11-C12 176°; C10-C11-C14-C15 72°; hydrogen bond N22-H···N20 2.29 Å | 0.009
- 3: C1-C2-N3-C4 -160°; C2-N3-C5-C6 -161°; C5-C6-C7-C8 45°; N9-C10-C11-C12 -174°; C10-C11-C14-C15 -69° | 0.077
- 4: C1-C2-N3-C4 8°; C2-N3-C5-C6 167°; C5-C6-C7-C8 139°; N9-C10-C11-C12 -180°; C10-C11-C14-C15 173° | 0.084
- 5: C1-C2-N3-C4 -9°; C2-N3-C5-C6 -165°; C5-C6-C7-C8 47°; N9-C10-C11-C12 -1°; C10-C11-C14-C15 66° | 0.110

**C=CN(C)C[C@@H]1CO[C@@H]2N[C@H]2SC1**

- 1: C1-C2-N3-C4 4°; C2-N3-C5-C6 -94°; N3-C5-C6-C7 -180° | 0.000
- 2: C1-C2-N3-C4 -152°; C2-N3-C5-C6 84°; N3-C5-C6-C7 -174° | 0.034
- 3: C1-C2-N3-C4 10°; C2-N3-C5-C6 74°; N3-C5-C6-C7 -176° | 0.052
- 4: C1-C2-N3-C4 4°; C2-N3-C5-C6 -95°; N3-C5-C6-C7 -179° | 0.053
- 5: C1-C2-N3-C4 165°; C2-N3-C5-C6 -117°; N3-C5-C6-C7 -174° | 0.059

**C=CN(C)c1cc(N)ccc1/N=N/C(=O)c1nn[nH]n1**

- 1: C1-C2-N3-C4 0°; C2-N3-C5-C6 36°; C6-C7-N8-H28 20°; C10-C11-N12-N13 5°; N12-N13-C14-O15 138° | 0.000
- 2: C1-C2-N3-C4 0°; C2-N3-C5-C6 35°; C6-C7-N8-H28 -24°; C10-C11-N12-N13 9°; N12-N13-C14-O15 -46° | 0.040
- 3: C1-C2-N3-C4 0°; C2-N3-C5-C6 -36°; C6-C7-N8-H28 162°; C10-C11-N12-N13 -6°; N12-N13-C14-O15 -47° | 0.076
- 4: C1-C2-N3-C4 0°; C2-N3-C5-C6 36°; C6-C7-N8-H28 157°; C10-C11-N12-N13 8°; N12-N13-C14-O15 54° | 0.078